**Conformers, computed (isolated molecules, atoms numbered as in the SMILES, hydrogens last, machine-learned potential, ±0.004 eV)**

OB(O)c1c[nH]c2ccccc12:

{"conformer": "1", "shape": "H13-O1-B2-O3 -179°; O1-B2-O3-H14 0°; O1-B2-C4-C5 -178°", "relative_energy_ev": 0.000}
{"conformer": "2", "shape": "H13-O1-B2-O3 0°; O1-B2-O3-H14 -180°; O1-B2-C4-C5 -179°", "relative_energy_ev": 0.014}
{"conformer": "3", "shape": "H13-O1-B2-O3 0°; O1-B2-O3-H14 0°; O1-B2-C4-C5 180°", "relative_energy_ev": 0.088}

CS(=O)(=O)[C@@]1(C(F)F)C[C@@H](N[C@@H]2CCOCN2)CCCN1:

{"conformer": "1", "shape": "C1-S2-C5-C6 70°; S2-C5-C6-F7 178°; C9-C10-N11-C12 50°; C10-N11-C12-C13 -179°; N11 on C12 equatorial", "relative_energy_ev": 0.000}
{"conformer": "2", "shape": "C1-S2-C5-C6 71°; S2-C5-C6-F7 -68°; C9-C10-N11-C12 -82°; C10-N11-C12-C13 -68°", "relative_energy_ev": 0.147}
{"conformer": "3", "shape": "C1-S2-C5-C6 -44°; S2-C5-C6-F7 68°; C9-C10-N11-C12 -64°; C10-N11-C12-C13 -158°", "relative_energy_ev": 0.203}
{"conformer": "4", "shape": "C1-S2-C5-C6 69°; S2-C5-C6-F7 -68°; C9-C10-N11-C12 66°; C10-N11-C12-C13 -79°", "relative_energy_ev": 0.266}
{"conformer": "5", "shape": "C1-S2-C5-C6 -40°; S2-C5-C6-F7 -54°; C9-C10-N11-C12 83°; C10-N11-C12-C13 -70°", "relative_energy_ev": 0.287}

CS(=O)(=O)[C@@]1(C(F)F)C[C@H](N[C@H]2CCOCN2)CCCN1:

{"conformer": "1", "shape": "C1-S2-C5-C6 35°; S2-C5-C6-F7 58°; C9-C10-N11-C12 71°; C10-N11-C12-C13 144°; N11 on C12 axial; hydrogen bond N21-H···O4 2.10 Å", "relative_energy_ev": 0.000}
{"conformer": "2", "shape": "C1-S2-C5-C6 44°; S2-C5-C6-F7 175°; C9-C10-N11-C12 66°; C10-N11-C12-C13 66°; N11 on C12 equatorial; hydrogen bond N21-H···O3 2.18 Å", "relative_energy_ev": 0.027}
{"conformer": "3", "shape": "C1-S2-C5-C6 68°; S2-C5-C6-F7 -67°; C9-C10-N11-C12 63°; C10-N11-C12-C13 153°; N11 on C12 equatorial", "relative_energy_ev": 0.034}
{"conformer": "4", "shape": "C1-S2-C5-C6 46°; S2-C5-C6-F7 177°; C9-C10-N11-C12 105°; C10-N11-C12-C13 172°; N11 on C12 axial; hydrogen bond N21-H···O3 2.18 Å", "relative_energy_ev": 0.050}
{"conformer": "5", "shape": "C1-S2-C5-C6 65°; S2-C5-C6-F7 -68°; C9-C10-N11-C12 -48°; C10-N11-C12-C13 -176°; N11 on C12 equatorial", "relative_energy_ev": 0.126}

Cc1cccc(C=[N+]=[N-])c1:

{"conformer": "1", "shape": "C5-C6-C7-N8 180°", "relative_energy_ev": 0.000}
{"conformer": "2", "shape": "C5-C6-C7-N8 0°", "relative_energy_ev": 0.002}

Cc1cc(C=O)c2cnoc2c1NC(=O)c1ncoc1S(C)(=O)=O:

{"conformer": "1", "shape": "C3-C4-C5-O6 -179°; C11-C12-N13-C14 126°; C12-N13-C14-O15 4°; N13-C14-C16-N17 14°; O19-C20-S21-C22 119°", "relative_energy_ev": 0.000}
{"conformer": "2", "shape": "C3-C4-C5-O6 179°; C11-C12-N13-C14 -126°; C12-N13-C14-O15 -7°; N13-C14-C16-N17 3°; O19-C20-S21-C22 126°", "relative_energy_ev": 0.044}
{"conformer": "3", "shape": "C3-C4-C5-O6 -180°; C11-C12-N13-C14 51°; C12-N13-C14-O15 2°; N13-C14-C16-N17 0°; O19-C20-S21-C22 128°", "relative_energy_ev": 0.092}
{"conformer": "4", "shape": "C3-C4-C5-O6 179°; C11-C12-N13-C14 -53°; C12-N13-C14-O15 -3°; N13-C14-C16-N17 163°; O19-C20-S21-C22 109°; hydrogen bond N13-H···O23 1.91 Å", "relative_energy_ev": 0.179}

CNc1nccc(C(=O)OC)n1:

{"conformer": "1", "shape": "C1-N2-C3-N4 175°; C6-C7-C8-O9 -2°; C7-C8-O10-C11 179°", "relative_energy_ev": 0.000}
{"conformer": "2", "shape": "C1-N2-C3-N4 -7°; C6-C7-C8-O9 -1°; C7-C8-O10-C11 180°", "relative_energy_ev": 0.008}
{"conformer": "3", "shape": "C1-N2-C3-N4 174°; C6-C7-C8-O9 178°; C7-C8-O10-C11 180°", "relative_energy_ev": 0.037}
{"conformer": "4", "shape": "C1-N2-C3-N4 -6°; C6-C7-C8-O9 177°; C7-C8-O10-C11 180°", "relative_energy_ev": 0.049}
{"conformer": "5", "shape": "C1-N2-C3-N4 9°; C6-C7-C8-O9 -44°; C7-C8-O10-C11 -12°", "relative_energy_ev": 0.327}